A relaxed molecule, calculated positions (Å). Atoms in the order of the SMILES, hydrogens last

atom x y z
O1 -0.968 3.903 -3.132
C2 -0.016 3.164 -3.141
C3 -0.189 1.659 -3.049
O4 -1.540 1.334 -2.934
C5 0.637 1.137 -1.912
C6 0.121 0.496 -0.863
C7 1.017 0.026 0.227
O8 2.188 0.361 0.267
C9 0.451 -0.863 1.283
C10 -0.776 -1.512 1.148
C11 -1.244 -2.354 2.150
C12 -0.480 -2.533 3.293
Cl13 -1.062 -3.570 4.548
C14 0.748 -1.896 3.450
C15 1.209 -1.070 2.439
H16 1.014 3.544 -3.215
H17 0.225 1.251 -3.983
H18 -2.022 2.171 -2.982
H19 1.709 1.293 -1.961
H20 -0.944 0.330 -0.811
H21 -1.372 -1.384 0.257
H22 -2.189 -2.866 2.047
H23 1.323 -2.054 4.349
H24 2.164 -0.571 2.526

Bonds of each atom but hydrogen, with their lengths:
O1: C2 1.205
C2: O1 1.205, C3 1.518, H16 1.100
C3: C2 1.518, O4 1.394, C5 1.499, H17 1.100
O4: C3 1.394, H18 0.967
C5: C3 1.499, C6 1.333, H19 1.084
C6: C5 1.333, C7 1.487, H20 1.079
C7: C6 1.487, O8 1.219, C9 1.492
O8: C7 1.219
C9: C7 1.492, C10 1.395, C15 1.398
C10: C9 1.395, C11 1.390, H21 1.080
C11: C10 1.390, C12 1.386, H22 1.080
C12: C11 1.386, Cl13 1.729, C14 1.392
Cl13: C12 1.729
C14: C12 1.392, C15 1.385, H23 1.079
C15: C9 1.398, C14 1.385, H24 1.081

Double bonds: O1=C2, C5=C6, C7=O8
Aromatic bonds: C9:C10, C9:C15, C10:C11, C11:C12, C12:C14, C14:C15

C3 [C@H]: H17, O4, C5 anticlockwise seen from C2
C5=C6 E: C3 and C7 on opposite sides

SMILES: O=C[C@H](O)/C=C/C(=O)c1ccc(Cl)cc1